Reaction energies, computed (gas phase, 298.15 K, ±0.03 eV)

reaction                                                                          type                                        reaction enthalpy (eV)
CC(=O)COCC(C)=O + CO (methanol) → COC(C)(O)COCC(C)=O                              addition of methanol to the carbonyl group  -0.613
CC(=O)COCC(C)=O + ClCl (chlorine) → CC(=O)COC(Cl)C(C)=O + Cl (hydrogen chloride)  chlorination of a saturated carbon          -1.366